Reaction thermochemistry, calculated (isolated molecules, 298.15 K, ±2 kJ/mol):

reaction: type, ΔH (kJ/mol), ΔG (kJ/mol), log10 K
C=CC(N)O + ClCl → C=CC(N)(O)Cl + Cl: chlorination of a saturated carbon, -140.5, -137.6, 24.1
C=CC(N)O + BrBr → NC(O)C(Br)CBr: addition of bromine to the C=C bond, -126.5, -79.0, 13.8
C=CCC=NCC(C)C + [H][H] → C=CCCNCC(C)C: hydrogenation of the C=N bond, -83.7, -46.4, 8.1
C=CCC=NCC(C)C + ClCl → C=CCC=NCC(C)CCl + Cl: chlorination of a saturated carbon, -124.3, -118.8, 20.8
CC(CC1CC1)C(=O)O + C → CC(C)CC1CC1 + O=CO: exchange of groups with methane, 40.9, 32.4, -5.7
CC(CC1CC1)C(=O)O + ClCl → CC(Cl)(CC1CC1)C(=O)O + Cl: chlorination of a saturated carbon, -118.4, -114.0, 20.0